## Computed conformers (isolated molecules, atoms numbered as in the SMILES, hydrogens last, ±0.4 kJ/mol)

### CS[C@@]1(CCc2nnno2)SC[C@@H](NO)[C@H]1C(C)C

conformer	shape	relative energy (kJ/mol)
1	C1-S2-C3-C4 -64°; S2-C3-C4-C5 -165°; C3-C4-C5-C6 -60°; C4-C5-C6-N7 110°; C12-C13-N14-O15 -56°	0.00
2	C1-S2-C3-C4 -63°; S2-C3-C4-C5 -173°; C3-C4-C5-C6 -169°; C4-C5-C6-N7 3°; C12-C13-N14-O15 -171°	13.84
3	C1-S2-C3-C4 53°; S2-C3-C4-C5 -175°; C3-C4-C5-C6 -65°; C4-C5-C6-N7 -79°; C12-C13-N14-O15 -57°	15.85
4	C1-S2-C3-C4 49°; S2-C3-C4-C5 158°; C3-C4-C5-C6 71°; C4-C5-C6-N7 65°; C12-C13-N14-O15 -57°	16.39
5	C1-S2-C3-C4 51°; S2-C3-C4-C5 57°; C3-C4-C5-C6 -174°; C4-C5-C6-N7 12°; C12-C13-N14-O15 -174°	21.98

### CS[C@@]1(CCc2nnno2)SC[C@H](NO)[C@@H]1C(C)C

conformer	shape	relative energy (kJ/mol)
1	C1-S2-C3-C4 -92°; S2-C3-C4-C5 64°; C3-C4-C5-C6 175°; C4-C5-C6-N7 115°; C12-C13-N14-O15 64°	0.00
2	C1-S2-C3-C4 56°; S2-C3-C4-C5 56°; C3-C4-C5-C6 -175°; C4-C5-C6-N7 6°; C12-C13-N14-O15 61°	5.18
3	C1-S2-C3-C4 -176°; S2-C3-C4-C5 79°; C3-C4-C5-C6 88°; C4-C5-C6-N7 26°; C12-C13-N14-O15 64°; hydrogen bond N14-H···N7 2.22 Å	6.41
4	C1-S2-C3-C4 54°; S2-C3-C4-C5 53°; C3-C4-C5-C6 76°; C4-C5-C6-N7 -128°; C12-C13-N14-O15 161°	12.31
5	C1-S2-C3-C4 -105°; S2-C3-C4-C5 62°; C3-C4-C5-C6 -81°; C4-C5-C6-N7 134°; C12-C13-N14-O15 161°	14.16

### CS[C@@]1(CCc2nnno2)SC[C@H](NO)[C@H]1C(C)C

conformer	shape	relative energy (kJ/mol)
1	C1-S2-C3-C4 50°; S2-C3-C4-C5 57°; C3-C4-C5-C6 -177°; C4-C5-C6-N7 -110°; C12-C13-N14-O15 72°	0.00
2	C1-S2-C3-C4 -65°; S2-C3-C4-C5 -63°; C3-C4-C5-C6 73°; C4-C5-C6-N7 55°; C12-C13-N14-O15 -72°	0.61
3	C1-S2-C3-C4 -162°; S2-C3-C4-C5 -176°; C3-C4-C5-C6 94°; C4-C5-C6-N7 32°; C12-C13-N14-O15 -73°	1.87
4	C1-S2-C3-C4 -55°; S2-C3-C4-C5 -73°; C3-C4-C5-C6 52°; C4-C5-C6-N7 -109°; C12-C13-N14-O15 -74°	2.35
5	C1-S2-C3-C4 -97°; S2-C3-C4-C5 57°; C3-C4-C5-C6 -80°; C4-C5-C6-N7 137°; C12-C13-N14-O15 -169°	3.95

### CS[C@]1(CN)CC[C@@H]([C@@H](C(C)=O)n2cnnc2O[C@H](C)O)CC1

conformer	shape	relative energy (kJ/mol)
1	C1-S2-C3-C4 -64°; S2-C3-C4-N5 -58°; C3-C4-N5-H29 47°; C7-C8-C9-C10 -163°; C8-C9-C10-C11 169°; S2 on C3 equatorial; C4 on C3 axial; C9 on C8 equatorial; hydrogen bond O21-H···N16 2.09 Å	0.00
2	C1-S2-C3-C4 63°; S2-C3-C4-N5 61°; C3-C4-N5-H29 -62°; C7-C8-C9-C10 66°; C8-C9-C10-C11 175°; S2 on C3 equatorial; C4 on C3 axial; C9 on C8 equatorial; hydrogen bond O21-H···N16 2.09 Å	3.54
3	C1-S2-C3-C4 -80°; S2-C3-C4-N5 72°; C3-C4-N5-H29 81°; C7-C8-C9-C10 175°; C8-C9-C10-C11 83°; S2 on C3 equatorial; C4 on C3 axial; C9 on C8 equatorial; hydrogen bond O21-H···N16 2.08 Å	12.41
4	C1-S2-C3-C4 -62°; S2-C3-C4-N5 -62°; C3-C4-N5-H29 178°; C7-C8-C9-C10 -167°; C8-C9-C10-C11 -176°; S2 on C3 equatorial; C4 on C3 axial; C9 on C8 equatorial	16.95
5	C1-S2-C3-C4 55°; S2-C3-C4-N5 53°; C3-C4-N5-H29 -46°; C7-C8-C9-C10 -68°; C8-C9-C10-C11 171°; hydrogen bond O21-H···N16 2.08 Å	19.15

### CS[C@]1(CN)CC[C@H]([C@@H](C(C)=O)n2cnnc2O[C@@H](C)O)CC1

conformer	shape	relative energy (kJ/mol)
1	C1-S2-C3-C4 -63°; S2-C3-C4-N5 -57°; C3-C4-N5-H29 -72°; C7-C8-C9-C10 77°; C8-C9-C10-C11 168°; S2 on C3 equatorial; C4 on C3 axial; C9 on C8 axial; hydrogen bond O21-H···N16 2.08 Å	0.00
2	C1-S2-C3-C4 71°; S2-C3-C4-N5 61°; C3-C4-N5-H29 66°; C7-C8-C9-C10 64°; C8-C9-C10-C11 89°; hydrogen bond O21-H···N16 2.08 Å	11.81
3	C1-S2-C3-C4 -52°; S2-C3-C4-N5 -52°; C3-C4-N5-H29 43°; C7-C8-C9-C10 60°; C8-C9-C10-C11 91°; hydrogen bond O21-H···N16 2.07 Å	13.50
4	C1-S2-C3-C4 57°; S2-C3-C4-N5 60°; C3-C4-N5-H29 -176°; C7-C8-C9-C10 172°; C8-C9-C10-C11 -42°; hydrogen bond O21-H···N16 2.06 Å	26.12
5	C1-S2-C3-C4 -177°; S2-C3-C4-N5 -65°; C3-C4-N5-H29 160°; C7-C8-C9-C10 62°; C8-C9-C10-C11 -160°; hydrogen bond O21-H···N16 2.08 Å	27.00

### CS[C@]1(CN)CC[C@H]([C@@H](C(C)=O)n2cnnc2O[C@H](C)O)CC1

conformer	shape	relative energy (kJ/mol)
1	C1-S2-C3-C4 72°; S2-C3-C4-N5 60°; C3-C4-N5-H29 179°; C7-C8-C9-C10 60°; C8-C9-C10-C11 87°; S2 on C3 axial; C4 on C3 equatorial; C9 on C8 equatorial; hydrogen bond O21-H···N16 2.07 Å	0.00
2	C1-S2-C3-C4 -75°; S2-C3-C4-N5 -178°; C3-C4-N5-H29 84°; C7-C8-C9-C10 77°; C8-C9-C10-C11 168°; S2 on C3 axial; C4 on C3 equatorial; C9 on C8 equatorial; hydrogen bond O21-H···N16 2.08 Å	2.81
3	C1-S2-C3-C4 -54°; S2-C3-C4-N5 -56°; C3-C4-N5-H29 176°; C7-C8-C9-C10 75°; C8-C9-C10-C11 169°; hydrogen bond O21-H···N16 2.08 Å	17.07
4	C1-S2-C3-C4 -43°; S2-C3-C4-N5 -49°; C3-C4-N5-H29 -172°; C7-C8-C9-C10 59°; C8-C9-C10-C11 86°; S2 on C3 axial; C4 on C3 equatorial; C9 on C8 equatorial; hydrogen bond O21-H···N16 2.02 Å	21.02
5	C1-S2-C3-C4 -73°; S2-C3-C4-N5 -58°; C3-C4-N5-H29 -66°; C7-C8-C9-C10 53°; C8-C9-C10-C11 81°; S2 on C3 axial; C4 on C3 equatorial; C9 on C8 equatorial	23.85